## Vibrations of O=C(/C=C/CC1CC1)CBr, C8H11BrO, calculated (isolated molecules, harmonic)

Frequencies (harmonic, cm-1): 28, 42, 67, 90, 123, 172, 206, 234, 302, 356, 395, 516, 573, 643, 708, 776, 785, 829, 842, 889, 918, 931, 956, 977, 1012, 1045, 1056, 1078, 1098, 1142, 1160, 1204, 1213, 1227, 1232, 1275, 1320, 1333, 1363, 1437, 1464, 1466, 1476, 1521, 1685, 1750, 3012, 3044, 3100, 3141, 3146, 3157, 3160, 3191, 3193, 3227, 3241
Zero-point energy: 4.682 eV
Entropy at 298.15 K (vibrations below 60 cm^-1 counted as 60): 449.3 J/(mol K)
Rotational constants (GHz): 1.470, 0.397, 0.335